Calculated conformers (gas phase, atoms numbered as in the SMILES, hydrogens last, machine-learned potential, ±0.004 eV)

CN(c1ccc(S(N)(=O)=O)o1)c1nncs1

| conformer | shape | relative energy (eV) |
| --- | --- | --- |
| 1 | C1-N2-C3-C4 6°; C5-C6-S7-N8 -117°; C6-S7-N8-H22 -127°; C1-N2-C12-N13 4° | 0.000 |
| 2 | C1-N2-C3-C4 -137°; C5-C6-S7-N8 -119°; C6-S7-N8-H22 -126°; C1-N2-C12-N13 1° | 0.022 |
| 3 | C1-N2-C3-C4 -175°; C5-C6-S7-N8 -112°; C6-S7-N8-H22 101°; C1-N2-C12-N13 179° | 0.034 |
| 4 | C1-N2-C3-C4 178°; C5-C6-S7-N8 114°; C6-S7-N8-H22 -101°; C1-N2-C12-N13 180° | 0.036 |
| 5 | C1-N2-C3-C4 -174°; C5-C6-S7-N8 -110°; C6-S7-N8-H22 62°; C1-N2-C12-N13 180° | 0.037 |

CN(c1ccc([N+](=O)[O-])nc1)c1ccccc1C(C)(C)C

| conformer | shape | relative energy (eV) |
| --- | --- | --- |
| 1 | C1-N2-C3-C4 166°; C5-C6-N7-O8 178°; C1-N2-C12-C13 -75°; C16-C17-C18-C19 -117° | 0.000 |
| 2 | C1-N2-C3-C4 -15°; C5-C6-N7-O8 -2°; C1-N2-C12-C13 -75°; C16-C17-C18-C19 1° | 0.006 |
| 3 | C1-N2-C3-C4 177°; C5-C6-N7-O8 180°; C1-N2-C12-C13 -83°; C16-C17-C18-C19 -177° | 0.074 |